## Calculated enthalpies of homolysis (gas phase, 298.15 K, some bonds left out, ±2 kJ/mol)

### COC(N)(O)CP(C)C

| bond | radicals formed | enthalpy of homolysis (kJ/mol) |
| --- | --- | --- |
| C-P | [CH2]C(N)(O)OC + C[P]C | 312 |
| C-P | COC(N)(O)C[P]C + [CH3] (methyl radical) | 315 |
| C-C | CO[C](N)O + [CH2]P(C)C | 348 |
| C-O | [CH3] (methyl radical) + CP(C)CC(N)([O])O | 349 |
| C-O | C[O] (methoxy radical) + CP(C)C[C](N)O | 377 |
| C-N | CO[C](O)CP(C)C + [NH2] (amino radical) | 380 |
| C-H | [CH2]OC(N)(O)CP(C)C + [H] (hydrogen atom) | 407 |
| C-H | COC(N)(O)[CH]P(C)C + [H] (hydrogen atom) | 409 |
| C-H | [CH2]P(C)CC(N)(O)OC + [H] (hydrogen atom) | 414 |
| C-O | CO[C](N)CP(C)C + [OH] (hydroxyl radical) | 418 |
| N-H | COC([NH])(O)CP(C)C + [H] (hydrogen atom) | 437 |
| O-H | COC(N)([O])CP(C)C + [H] (hydrogen atom) | 449 |

### CN=NCOC(F)(F)F

| bond | radicals formed | enthalpy of homolysis (kJ/mol) |
| --- | --- | --- |
| C-N | CN=[N] + [CH2]OC(F)(F)F | 223 |
| C-N | [CH3] (methyl radical) + [N]=NCOC(F)(F)F | 233 |
| C-H | CN=N[CH]OC(F)(F)F + [H] (hydrogen atom) | 351 |
| C-O | [CH2]N=NC + [O]C(F)(F)F | 357 |
| C-H | [CH2]N=NCOC(F)(F)F + [H] (hydrogen atom) | 368 |
| C-F | CN=NCO[C](F)F + [F] (fluorine atom) | 535 |

### NC(=O)c1cc(O)on1

| bond | radicals formed | enthalpy of homolysis (kJ/mol) |
| --- | --- | --- |
| O-H | NC(=O)c1cc([O])on1 + [H] (hydrogen atom) | 330 |
| C-N | [NH2] (amino radical) + O=[C]c1cc(O)on1 | 434 |
| C-C | N[C]=O + Oc1c[c]no1 | 440 |
| N-H | [NH]C(=O)c1cc(O)on1 + [H] (hydrogen atom) | 487 |
| C-O | NC(=O)c1c[c]on1 + [OH] (hydroxyl radical) | 499 |
| C-H | NC(=O)c1[c]c(O)on1 + [H] (hydrogen atom) | 521 |

### NC1CCCC(S)N1

| bond | radicals formed | enthalpy of homolysis (kJ/mol) |
| --- | --- | --- |
| C-S | NC1CCC[CH]N1 + [SH] (sulfanyl radical) | 289 |
| C-N | [NH2] (amino radical) + SC1CCC[CH]N1 | 349 |
| S-H | NC1CCCC([S])N1 + [H] (hydrogen atom) | 370 |
| C-H | NC1CCC[C](S)N1 + [H] (hydrogen atom) | 371 |
| C-H | N[C]1CCCC(S)N1 + [H] (hydrogen atom) | 381 |
| N-H | NC1CCCC(S)[N]1 + [H] (hydrogen atom) | 406 |
| C-H | NC1C[CH]CC(S)N1 + [H] (hydrogen atom) | 414 |
| C-H | NC1CC[CH]C(S)N1 + [H] (hydrogen atom) | 416 |
| C-H | NC1[CH]CCC(S)N1 + [H] (hydrogen atom) | 422 |
| N-H | [NH]C1CCCC(S)N1 + [H] (hydrogen atom) | 426 |

### C=CCNC[N+](=O)[O-]

| bond | radicals formed | enthalpy of homolysis (kJ/mol) |
| --- | --- | --- |
| C-N | [CH2]NCC=C + O=[N+][O-] | 246 |
| C-N | [CH2]C=C (allyl radical) + [NH]C[N+](=O)[O-] | 300 |
| C-H | C=C[CH]NC[N+](=O)[O-] + [H] (hydrogen atom) | 338 |
| C-H | C=CCN[CH][N+](=O)[O-] + [H] (hydrogen atom) | 352 |
| C-N | C=CC[NH] + [CH2][N+](=O)[O-] | 370 |
| C-C | [CH]=C (vinyl radical) + [CH2]NC[N+](=O)[O-] | 400 |
| N-H | C=CC[N]C[N+](=O)[O-] + [H] (hydrogen atom) | 431 |
| C-H | C=[C]CNC[N+](=O)[O-] + [H] (hydrogen atom) | 458 |
| C-H | [CH]=CCNC[N+](=O)[O-] + [H] (hydrogen atom) | 467 |

### CCCSCCl

| bond | radicals formed | enthalpy of homolysis (kJ/mol) |
| --- | --- | --- |
| C-S | CCC[S] + [CH2]Cl | 299 |
| C-S | [CH2]CC + [S]CCl | 316 |
| C-Cl | [CH2]SCCC + [Cl] (chlorine atom) | 318 |
| C-C | [CH2]C (ethyl radical) + [CH2]SCCl | 347 |
| C-C | [CH3] (methyl radical) + [CH2]CSCCl | 370 |
| C-H | CCCS[CH]Cl + [H] (hydrogen atom) | 384 |
| C-H | CC[CH]SCCl + [H] (hydrogen atom) | 395 |
| C-H | C[CH]CSCCl + [H] (hydrogen atom) | 406 |
| C-H | [CH2]CCSCCl + [H] (hydrogen atom) | 425 |